## Enthalpies of homolysis (computed, isolated molecules, 298.15 K, some bonds left out, ±0.6 kcal/mol)

### NC(=O)C=CC(O)c1ccco1

bond: radicals formed | enthalpy of homolysis (kcal/mol)
- C-H: NC(=O)C=CC(O)c1[c]cco1 + [H] | 120.6
- C-H: NC(=O)C=CC(O)c1cc[c]o1 + [H] | 119.9
- C-H: NC(=O)C=CC(O)c1c[c]co1 + [H] | 119.8
- N-H: [NH]C(=O)C=CC(O)c1ccco1 + [H] | 112.3
- C-H: NC(=O)[C]=CC(O)c1ccco1 + [H] | 108.7
- C-H: NC(=O)C=[C]C(O)c1ccco1 + [H] | 108.1
- O-H: NC(=O)C=CC([O])c1ccco1 + [H] | 107.8
- C-C: N[C]=O + [CH]=CC(O)c1ccco1 | 101.0
- C-N: [NH2] + O=[C]C=CC(O)c1ccco1 | 99.3
- C-C: [CH]=CC(N)=O + O[CH]c1ccco1 | 84.0
- C-C: NC(=O)C=C[CH]O + [c]1ccco1 | 81.1
- C-O: NC(=O)C=C[CH]c1ccco1 + [OH] | 69.2
- C-H: NC(=O)C=C[C](O)c1ccco1 + [H] | 62.2

### NC(O)C=CC(=O)[SiH3]

- C-H: NC(O)[C]=CC(=O)[SiH3] + [H] | 108.3
- C-H: NC(O)C=[C]C(=O)[SiH3] + [H] | 107.2
- O-H: NC([O])C=CC(=O)[SiH3] + [H] | 106.9
- N-H: [NH]C(O)C=CC(=O)[SiH3] + [H] | 102.4
- C-C: N[CH]O + [CH]=CC(=O)[SiH3] | 96.5
- Si-H: NC(O)C=CC(=O)[SiH2] + [H] | 89.3
- C-C: [CH]=CC(N)O + O=[C][SiH3] | 88.4
- C-O: N[CH]C=CC(=O)[SiH3] + [OH] | 71.8
- C-Si: NC(O)C=C[C]=O + [SiH3] | 71.4
- C-N: [NH2] + O=C([SiH3])C=C[CH]O | 68.3

### NCC(=O)C=CC(O)c1ccc(F)cc1

- C-F: NCC(=O)C=CC(O)c1cc[c]cc1 + [F] | 126.7
- C-H: NCC(=O)C=CC(O)c1c[c]c(F)cc1 + [H] | 115.0
- C-H: NCC(=O)C=CC(O)c1[c]cc(F)cc1 + [H] | 112.6
- C-H: NCC(=O)[C]=CC(O)c1ccc(F)cc1 + [H] | 108.7
- C-H: NCC(=O)C=[C]C(O)c1ccc(F)cc1 + [H] | 107.1
- O-H: NCC(=O)C=CC([O])c1ccc(F)cc1 + [H] | 106.9
- N-H: [NH]CC(=O)C=CC(O)c1ccc(F)cc1 + [H] | 99.8
- C-C: NC[C]=O + [CH]=CC(O)c1ccc(F)cc1 | 96.1
- C-C: [CH]=CC(=O)CN + O[CH]c1ccc(F)cc1 | 85.8
- C-C: NCC(=O)C=C[CH]O + Fc1cc[c]cc1 | 80.4
- C-N: [NH2] + [CH2]C(=O)C=CC(O)c1ccc(F)cc1 | 79.9
- C-C: [CH2]N + O=[C]C=CC(O)c1ccc(F)cc1 | 76.8
- C-H: N[CH]C(=O)C=CC(O)c1ccc(F)cc1 + [H] | 73.0
- C-O: NCC(=O)C=C[CH]c1ccc(F)cc1 + [OH] | 71.7
- C-H: NCC(=O)C=C[C](O)c1ccc(F)cc1 + [H] | 62.6

### NCC(O)C=CC(=O)[N+](=O)[O-]

- C-H: NCC(O)C=[C]C(=O)[N+](=O)[O-] + [H] | 111.4
- C-H: NCC(O)[C]=CC(=O)[N+](=O)[O-] + [H] | 111.1
- O-H: NCC([O])C=CC(=O)[N+](=O)[O-] + [H] | 108.6
- N-H: [NH]CC(O)C=CC(=O)[N+](=O)[O-] + [H] | 101.0
- C-C: NC[CH]O + [CH]=CC(=O)[N+](=O)[O-] | 100.5
- C-H: N[CH]C(O)C=CC(=O)[N+](=O)[O-] + [H] | 93.3
- C-N: [NH2] + [CH2]C(O)C=CC(=O)[N+](=O)[O-] | 89.7
- C-O: NC[CH]C=CC(=O)[N+](=O)[O-] + [OH] | 80.4
- C-H: NC[C](O)C=CC(=O)[N+](=O)[O-] + [H] | 70.7
- C-C: [CH2]N + O=C(C=C[CH]O)[N+](=O)[O-] | 61.7
- C-N: NCC(O)C=C[C]=O + O=[N+][O-] | 50.9

### NCC(O)C=CC=O

- C-H: NCC(O)C=[C]C=O + [H] | 110.3
- C-H: NCC(O)[C]=CC=O + [H] | 109.6
- O-H: NCC([O])C=CC=O + [H] | 108.8
- N-H: [NH]CC(O)C=CC=O + [H] | 100.8
- C-C: [CH]=CC(O)CN + [CH]=O | 98.3
- C-C: NC[CH]O + [CH]=CC=O | 98.2
- C-H: N[CH]C(O)C=CC=O + [H] | 93.9
- C-H: NCC(O)C=C[C]=O + [H] | 90.2
- C-N: [NH2] + [CH2]C(O)C=CC=O | 89.5
- C-O: NC[CH]C=CC=O + [OH] | 82.2
- C-C: [CH2]N + O=CC=C[CH]O | 54.9

### Nc1ccc(C(=O)C=CC(O)C(F)(F)F)cc1

- C-F: Nc1ccc(C(=O)C=CC(O)[C](F)F)cc1 + [F] | 127.9
- C-H: Nc1[c]cc(C(=O)C=CC(O)C(F)(F)F)cc1 + [H] | 113.8
- C-H: Nc1c[c]c(C(=O)C=CC(O)C(F)(F)F)cc1 + [H] | 111.4
- O-H: Nc1ccc(C(=O)C=CC([O])C(F)(F)F)cc1 + [H] | 110.2
- C-H: Nc1ccc(C(=O)C=[C]C(O)C(F)(F)F)cc1 + [H] | 108.2
- C-H: Nc1ccc(C(=O)[C]=CC(O)C(F)(F)F)cc1 + [H] | 106.9
- C-N: [NH2] + O=C(C=CC(O)C(F)(F)F)c1cc[c]cc1 | 106.9
- C-C: Nc1cc[c]cc1 + O=[C]C=CC(O)C(F)(F)F | 102.0
- C-C: [CH]=CC(=O)c1ccc(N)cc1 + O[CH]C(F)(F)F | 99.7
- C-C: Nc1ccc([C]=O)cc1 + [CH]=CC(O)C(F)(F)F | 97.1
- N-H: [NH]c1ccc(C(=O)C=CC(O)C(F)(F)F)cc1 + [H] | 93.3
- C-O: Nc1ccc(C(=O)C=C[CH]C(F)(F)F)cc1 + [OH] | 80.1
- C-H: Nc1ccc(C(=O)C=C[C](O)C(F)(F)F)cc1 + [H] | 71.4
- C-C: Nc1ccc(C(=O)C=C[CH]O)cc1 + F[C](F)F | 67.1

### Nc1ccc(C(=O)C=CCO)cc1

- C-H: Nc1[c]cc(C(=O)C=CCO)cc1 + [H] | 113.4
- C-H: Nc1c[c]c(C(=O)C=CCO)cc1 + [H] | 111.3
- C-H: Nc1ccc(C(=O)[C]=CCO)cc1 + [H] | 106.8
- C-H: Nc1ccc(C(=O)C=[C]CO)cc1 + [H] | 106.5
- C-N: [NH2] + O=C(C=CCO)c1cc[c]cc1 | 106.3
- O-H: Nc1ccc(C(=O)C=CC[O])cc1 + [H] | 105.6
- C-C: Nc1cc[c]cc1 + O=[C]C=CCO | 100.2
- C-C: [CH]=CC(=O)c1ccc(N)cc1 + [CH2]O | 99.1
- C-C: Nc1ccc([C]=O)cc1 + [CH]=CCO | 96.0
- N-H: [NH]c1ccc(C(=O)C=CCO)cc1 + [H] | 92.2
- C-O: [CH2]C=CC(=O)c1ccc(N)cc1 + [OH] | 76.6
- C-H: Nc1ccc(C(=O)C=C[CH]O)cc1 + [H] | 67.2

### Nc1ccc(C(O)C=CC(=O)C(F)F)cc1

- C-H: Nc1[c]cc(C(O)C=CC(=O)C(F)F)cc1 + [H] | 113.3
- C-H: Nc1c[c]c(C(O)C=CC(=O)C(F)F)cc1 + [H] | 112.8
- C-H: Nc1ccc(C(O)[C]=CC(=O)C(F)F)cc1 + [H] | 110.7
- C-H: Nc1ccc(C(O)C=[C]C(=O)C(F)F)cc1 + [H] | 109.5
- C-F: Nc1ccc(C(O)C=CC(=O)[CH]F)cc1 + [F] | 108.0
- O-H: Nc1ccc(C([O])C=CC(=O)C(F)F)cc1 + [H] | 106.4
- C-N: [NH2] + O=C(C=CC(O)c1cc[c]cc1)C(F)F | 105.0
- C-C: [CH]=CC(O)c1ccc(N)cc1 + O=[C]C(F)F | 101.4
- C-H: Nc1ccc(C(O)C=CC(=O)[C](F)F)cc1 + [H] | 93.7
- N-H: [NH]c1ccc(C(O)C=CC(=O)C(F)F)cc1 + [H] | 91.7
- C-C: Nc1ccc([CH]O)cc1 + [CH]=CC(=O)C(F)F | 88.3
- C-C: Nc1ccc(C(O)C=C[C]=O)cc1 + F[CH]F | 82.1
- C-C: Nc1cc[c]cc1 + O=C(C=C[CH]O)C(F)F | 72.8
- C-O: Nc1ccc([CH]C=CC(=O)C(F)F)cc1 + [OH] | 72.1
- C-H: Nc1ccc([C](O)C=CC(=O)C(F)F)cc1 + [H] | 61.4